Geometry and vibrations, computed (gas phase, Å, at the energy minimum)

CCC[C@H](Cl)c1ccc(C)cc1, C11H15Cl:

Frequencies (harmonic, cm-1): 27, 36, 52, 77, 116, 136, 176, 202, 248, 285, 327, 352, 369, 413, 462, 524, 551, 648, 709, 732, 760, 780, 831, 844, 851, 903, 919, 962, 985, 1009, 1035, 1042, 1065, 1073, 1121, 1128, 1143, 1202, 1229, 1239, 1244, 1257, 1313, 1326, 1334, 1340, 1382, 1399, 1418, 1418, 1446, 1491, 1496, 1501, 1503, 1508, 1517, 1555, 1626, 1665, 3028, 3036, 3040, 3041, 3068, 3084, 3098, 3106, 3111, 3118, 3128, 3168, 3170, 3184, 3189
Zero-point energy: 609 kJ/mol
Entropy at 298.15 K (vibrations below 60 cm^-1 counted as 60): 477.4 J/(mol K)
Rotational constants (GHz): 1.068, 0.488, 0.389

27
C11H15Cl
C -2.2108 -0.2044 -3.0689
C -1.0519 -0.5929 -2.1621
C -1.4999 -1.5329 -1.0498
C -0.3503 -1.9398 -0.1407
Cl -0.9618 -3.1376 1.0672
C 0.3009 -0.7870 0.5662
C -0.4262 0.0358 1.4272
C 0.1777 1.1261 2.0345
C 1.5221 1.4289 1.8035
C 2.1743 2.5965 2.4879
C 2.2424 0.6036 0.9459
C 1.6397 -0.4936 0.3359
H -2.9971 0.2900 -2.4983
H -1.8890 0.4767 -3.8549
H -2.6484 -1.0829 -3.5435
H -0.6080 0.3024 -1.7236
H -0.2660 -1.0740 -2.7502
H -1.9414 -2.4347 -1.4773
H -2.2747 -1.0530 -0.4476
H 0.4009 -2.4821 -0.7121
H -1.4654 -0.1868 1.6312
H -0.4008 1.7552 2.6989
H 2.5045 2.3227 3.4905
H 1.4809 3.4302 2.5857
H 3.0457 2.9392 1.9332
H 3.2851 0.8178 0.7498
H 2.2176 -1.1234 -0.3286

CCc1ccc(C(C)(C)C)o1, C10H16O:

Frequencies (harmonic, cm-1): 48, 52, 124, 132, 197, 225, 228, 274, 275, 287, 301, 337, 339, 411, 428, 521, 590, 626, 662, 706, 788, 808, 840, 846, 948, 952, 961, 966, 968, 1019, 1031, 1054, 1055, 1093, 1116, 1164, 1220, 1232, 1247, 1266, 1288, 1324, 1354, 1397, 1397, 1409, 1423, 1428, 1484, 1494, 1495, 1496, 1507, 1508, 1509, 1517, 1526, 1615, 1655, 3030, 3031, 3035, 3036, 3046, 3067, 3107, 3109, 3113, 3114, 3120, 3122, 3124, 3128, 3258, 3270
Zero-point energy: 627 kJ/mol
Entropy at 298.15 K (vibrations below 60 cm^-1 counted as 60): 446.7 J/(mol K)
Rotational constants (GHz): 2.566, 0.606, 0.552

27
C10H16O
C -3.5042 2.1149 -0.9043
C -2.4881 1.0691 -1.3380
C -1.4220 0.8709 -0.3226
C -1.1828 1.4004 0.9018
C 0.0182 0.7792 1.3858
C 0.4241 -0.0829 0.4205
C 1.5810 -1.0208 0.2806
C 2.4143 -0.9806 1.5573
C 2.4440 -0.5935 -0.9108
C 1.0627 -2.4429 0.0479
O -0.4492 -0.0361 -0.6324
H -3.9927 1.8213 0.0238
H -4.2718 2.2420 -1.6647
H -3.0243 3.0791 -0.7427
H -2.9859 0.1142 -1.5202
H -2.0284 1.3606 -2.2846
H -1.7837 2.1392 1.4014
H 0.5079 0.9561 2.3266
H 2.8054 0.0204 1.7400
H 1.8234 -1.2844 2.4213
H 3.2589 -1.6634 1.4647
H 2.8406 0.4103 -0.7588
H 1.8608 -0.5964 -1.8305
H 3.2816 -1.2817 -1.0313
H 1.9012 -3.1315 -0.0642
H 0.4531 -2.7743 0.8884
H 0.4557 -2.4892 -0.8549

CC(C)(C)[C@H]1NC[C@H]2[C@@H]3S[C@@H]3C[C@H](OC(F)(F)F)[C@H]2[C@@H]1O, C14H22F3NO2S:

Frequencies (harmonic, cm-1): 27, 36, 42, 59, 82, 121, 127, 166, 179, 203, 206, 218, 250, 256, 270, 276, 294, 304, 320, 344, 353, 369, 382, 393, 407, 418, 447, 481, 492, 515, 525, 545, 573, 610, 630, 649, 656, 687, 692, 739, 784, 791, 864, 890, 905, 916, 936, 950, 953, 964, 966, 996, 1020, 1028, 1038, 1041, 1052, 1062, 1082, 1095, 1117, 1130, 1144, 1151, 1168, 1177, 1190, 1209, 1217, 1222, 1252, 1267, 1273, 1276, 1284, 1301, 1308, 1318, 1321, 1341, 1358, 1365, 1378, 1383, 1385, 1392, 1400, 1403, 1418, 1432, 1433, 1435, 1481, 1487, 1489, 1494, 1496, 1500, 1512, 1518, 1531, 2970, 3023, 3028, 3028, 3031, 3033, 3048, 3059, 3074, 3086, 3092, 3093, 3101, 3102, 3112, 3127, 3136, 3147, 3154, 3166, 3521, 3816
Zero-point energy: 943 kJ/mol
Entropy at 298.15 K (vibrations below 60 cm^-1 counted as 60): 606.0 J/(mol K)
Rotational constants (GHz): 0.321, 0.236, 0.156

43
C14H22F3NO2S
C -1.6755 -2.2621 1.4751
C -0.1473 -2.2869 1.4295
C 0.3941 -1.9721 2.8275
C 0.3260 -3.6983 1.0697
C 0.4030 -1.2918 0.3748
N 0.2088 -1.8327 -0.9713
C 0.7743 -1.0138 -2.0292
C 0.3099 0.4392 -2.0123
C -1.1573 0.5850 -2.3652
S -1.6515 1.3738 -3.9216
C -1.7042 1.9535 -2.1988
C -0.6881 2.9795 -1.7543
C 0.0567 2.4944 -0.5132
O 1.1957 3.3949 -0.4233
C 1.6496 3.7007 0.7907
F 2.5923 4.6182 0.6639
F 2.2002 2.6468 1.4305
F 0.7042 4.1770 1.6039
C 0.5271 1.0278 -0.6085
C -0.1477 0.1456 0.4539
O -0.0368 0.7418 1.7360
H -2.0485 -1.3034 1.8351
H -2.1202 -2.4646 0.4983
H -2.0342 -3.0346 2.1560
H 0.1160 -2.7768 3.5094
H 0.0002 -1.0396 3.2184
H 1.4846 -1.9140 2.8160
H 0.0442 -4.3871 1.8673
H 1.4118 -3.7254 0.9651
H -0.1026 -4.0516 0.1357
H 1.4907 -1.2333 0.5270
H -0.7754 -2.0005 -1.1381
H 1.8621 -1.0369 -1.9223
H 0.5338 -1.4739 -2.9884
H 0.9000 1.0088 -2.7325
H -1.8052 -0.2366 -2.0852
H -2.7067 2.0489 -1.8030
H 0.0459 3.1323 -2.5439
H -1.1540 3.9418 -1.5517
H -0.5482 2.6260 0.3822
H 1.6013 1.0171 -0.3995
H -1.2239 0.1111 0.2619
H 0.8947 0.8717 1.9346